Geometry (computed, gas phase, Å, at the energy minimum):

**FC(F)(F)N[C@@H]1C[C@@H](S)C1, C5H8F3NS**

Rotational constants (GHz): 2.780, 0.512, 0.500

18
FC(F)(F)N[C@@H]1C[C@@H](S)C1
H 1.7213 -0.2530 -0.6066
F 0.6994 -2.4950 1.2443
H -1.2396 1.9770 -0.1382
C 0.0183 -1.6242 2.0271
S -1.0954 0.6282 -2.7750
H 1.0112 0.0774 1.8427
C -0.2985 1.4365 -0.1920
H 0.4782 1.9973 0.3316
H 0.5494 -1.2572 -1.4875
C 0.2140 0.9898 -1.5804
F -1.2441 -2.0500 2.0288
C -0.2848 -0.0362 0.2415
H 0.9779 1.6048 -2.0453
N 0.0987 -0.2929 1.6146
H -1.2534 -0.4977 0.0677
H -1.5522 1.8797 -2.8999
F 0.5164 -1.7511 3.2559
C 0.6832 -0.3334 -0.9295

**FC(F)(F)NC[C@H]1CC[C@H]2CCC[C@@H]21, C10H16F3N**

Rotational constants (GHz): 1.306, 0.337, 0.290

30
FC(F)(F)NC[C@H]1CC[C@H]2CCC[C@@H]21
H 1.8595 -0.4931 -2.0149
H 0.5780 -2.9979 -1.7136
F 0.7530 4.4079 -1.3378
C 0.8254 -0.8073 -1.8657
H -0.3650 2.2435 0.5947
C -1.3096 -1.5085 2.1075
C 0.7598 -2.1403 -1.0684
H -0.9485 0.4089 -1.4761
F -0.2813 4.6315 0.5542
H -2.1624 0.0347 0.7989
H -0.9931 -3.5204 1.2467
C -0.1160 -0.4221 0.3145
C 0.0430 0.2580 -1.0402
H 0.8531 -0.3780 0.8340
H -0.9020 -1.4025 3.1114
C 0.7599 1.5916 -1.0144
H -1.0414 0.6767 1.9957
H -2.3467 -1.8205 2.2198
F 1.7166 3.8399 0.4915
C -0.4978 -2.5520 1.2871
H 0.9172 1.9562 -2.0288
N -0.0539 2.5809 -0.3061
H 0.3841 -0.9162 -2.8553
C -0.3479 -1.8753 -0.0636
H 1.7434 1.4630 -0.5477
C -1.2262 -0.1629 1.3248
H 0.4888 -2.7018 1.7308
C 0.5240 3.8392 -0.1533
H 1.6991 -2.3160 -0.5401
H -1.3133 -1.9175 -0.5856

**FC(F)(F)NC[C@H]1CC[C@@H]2CCC[C@H]21, C10H16F3N**

Rotational constants (GHz): 1.245, 0.369, 0.315

30
FC(F)(F)NC[C@H]1CC[C@@H]2CCC[C@H]21
H 0.3832 -2.5086 -2.2236
C -0.7408 0.1603 -0.5236
H 0.3898 1.9866 1.3137
H -0.0162 -1.7403 0.0967
C 1.6360 0.7178 0.2558
F 2.0910 1.0560 3.0686
C -0.6860 -1.3510 -0.6817
C 2.1555 2.0811 2.1824
H 1.5780 -0.1940 0.8617
H -2.1970 -2.8130 -0.0443
C 1.1225 -0.4525 -1.9410
H -2.7429 -1.6375 -1.2341
H 2.6553 0.7989 -0.1193
C -0.0044 -1.5101 -2.0269
C -2.5260 -0.7839 0.7734
H -1.8585 1.3082 0.9982
H -2.6115 -1.2885 1.7340
H -1.4321 0.5251 -1.2943
H 2.0428 -0.9231 -1.5889
N 1.3627 1.9192 1.0482
H -0.7328 0.1054 1.6381
F 3.4434 2.1954 1.8551
C -1.4310 0.3200 0.8255
C -2.1089 -1.7738 -0.3558
H 1.3462 -0.0133 -2.9117
F 1.7842 3.1729 2.8507
H 0.6387 1.6178 -1.3788
C 0.6677 0.6330 -0.9121
H -0.7086 -1.2605 -2.8241
H -3.5002 -0.3476 0.5581

**FC(F)(F)NC[C@H]1CC[C@@H]2CCC[C@@H]21, C10H16F3N**

Rotational constants (GHz): 1.441, 0.330, 0.294

30
FC(F)(F)NC[C@H]1CC[C@@H]2CCC[C@@H]21
H -0.8792 -2.5807 2.5756
H 1.6434 1.6792 -0.7685
C -0.1532 0.1777 0.7328
F 0.8223 3.8472 -1.7600
N -0.1555 1.8232 -1.7866
H -2.0681 0.2935 -0.3422
C -1.9889 -1.3548 1.1183
F 0.8421 2.8021 -3.6318
H -2.1433 0.7786 1.3427
H -1.3866 -0.9945 3.1506
C -1.6844 0.0687 0.6523
H 2.2203 -1.5975 -0.9345
H 0.1464 1.1776 1.0501
H -1.7600 -2.0686 0.3224
H -3.0304 -1.5015 1.4002
H 1.6035 0.7199 -2.2503
C 1.1848 -1.8731 0.9890
H 0.8559 -0.4564 2.5839
H -0.8285 1.2715 -2.3009
C 0.5890 -0.1690 -0.5716
H 1.9353 -2.3483 1.6193
C 1.7783 -1.0184 -0.1238
C 0.2847 -0.9050 1.7710
C 1.0133 1.0374 -1.3848
F -1.0164 3.5751 -2.8749
H 0.5764 -2.6683 0.5486
H -0.0636 -0.7988 -1.1909
H 2.5563 -0.3654 0.2834
C 0.1204 2.9882 -2.5003
C -1.0144 -1.5396 2.2810

**FC(F)(F)NCc1cccc2c1CCC[C@H]1NCCC[C@H]21, C16H21F3N2**

Rotational constants (GHz): 0.623, 0.194, 0.169

42
FC(F)(F)NCc1cccc2c1CCC[C@H]1NCCC[C@H]21
C -0.1998 -2.3233 0.7274
C 2.2962 3.3881 0.4127
F -1.7385 -2.4924 -1.7738
C -2.5799 -3.1984 -1.0210
H -1.2419 -4.1339 1.1393
H -0.8563 0.5516 2.1094
F -2.2005 -4.4894 -1.1563
H -2.0187 -0.6936 1.7449
H 1.8568 3.6538 1.3766
C -0.1131 -0.9281 0.7931
C 0.2769 1.7493 -0.8403
H -2.1402 1.8003 0.6783
N -2.6118 -2.7389 0.2999
C 2.0554 -2.4412 -0.1326
H -3.4743 -3.0481 0.7244
H 0.8787 1.5543 -1.7461
H 2.9934 1.6182 -0.5899
C -1.8989 0.8361 0.2297
H -1.7332 -2.7848 2.1543
H -0.5067 3.5456 -1.3687
C 1.0680 -0.2911 0.3665
C -1.0647 1.0503 -1.0303
H 1.8883 3.7283 -1.6635
C 1.0922 1.2146 0.3497
C -1.4478 -3.0613 1.1404
N 0.1023 3.1860 -0.6444
F -3.8012 -3.1002 -1.5511
H 3.2632 3.8877 0.3406
H 3.0498 -0.5662 -0.4080
C 2.4671 1.8730 0.3348
H -1.6523 1.6301 -1.7482
H 3.0758 1.5095 1.1648
H 0.5818 1.5775 1.2457
H 0.8015 -4.1460 0.2115
C 1.3829 3.8859 -0.6973
H 1.2008 4.9548 -0.5884
C 2.1407 -1.0546 -0.0856
C -1.2457 -0.0714 1.3024
H 2.8920 -3.0262 -0.4877
C 0.8847 -3.0681 0.2652
H -2.8400 0.3793 -0.0782
H -0.8827 0.0828 -1.5000

**FC(F)(F)Nc1ccco1, C5H4F3NO**

Rotational constants (GHz): 3.320, 0.854, 0.794

14
FC(F)(F)Nc1ccco1
H 0.5481 2.4093 -2.0237
O -0.4588 0.9839 -0.9132
C 1.5726 1.5964 -0.2140
H -2.0857 -0.2806 0.6040
F 0.1168 -2.4781 0.7069
C -1.0143 -1.9401 0.2646
H 1.5000 0.2448 1.5987
C -0.1770 0.3007 0.2324
C 1.0457 0.6348 0.7066
N -1.1344 -0.6053 0.6941
F -2.0427 -2.6388 0.7400
H 2.5250 2.0925 -0.1681
F -1.0148 -2.0964 -1.0690
C 0.6196 1.7769 -1.1592